**Computed reaction thermochemistry (isolated molecules, 298.15 K, ±0.6 kcal/mol)**

reaction: type; reaction enthalpy (kcal/mol); ΔG (kcal/mol)
- Nc1cncc(C=O)c1 + OO (hydrogen peroxide) ⇌ Nc1cncc(C(=O)O)c1 + O (water): oxidation of the C(=O)-H group with hydrogen peroxide; -87.0; -85.6
- Nc1cncc(F)c1 + O[N+](=O)[O-] (nitric acid) ⇌ Nc1cncc(F)c1[N+](=O)[O-] + O (water): nitration of the aromatic ring with nitric acid; -23.3; -21.7
- Nc1cncc(N)c1 + ClCl (chlorine) ⇌ Nc1cnc(Cl)c(N)c1 + Cl (hydrogen chloride): chlorination of the aromatic ring; -32.2; -32.0